## Proton affinities, computed (gas phase, 298.15 K, from a machine-learned potential, ±3 kJ/mol)

### c1cc(NCC2CC2)cc(C2CC2)c1

| ion formed | atom | proton affinity (kJ/mol) |
| --- | --- | --- |
| c1cc([NH2+]CC2CC2)cc(C2CC2)c1 | N | 944 |

### c1ccc(-c2cccc(NCC3CC3)c2)cc1

| ion formed | atom | proton affinity (kJ/mol) |
| --- | --- | --- |
| c1ccc(-c2cccc([NH2+]CC3CC3)c2)cc1 | N | 939 |

### c1ccc(CCNc2cccc(C3CC3)c2)cc1

| ion formed | atom | proton affinity (kJ/mol) |
| --- | --- | --- |
| c1ccc(CC[NH2+]c2cccc(C3CC3)c2)cc1 | N | 951 |

### c1ccc(CNc2cccc(C3CC3)c2)cc1

| ion formed | atom | proton affinity (kJ/mol) |
| --- | --- | --- |
| c1ccc(C[NH2+]c2cccc(C3CC3)c2)cc1 | N | 946 |

### c1ccc(Cc2cccc(NCC3CC3)c2)cc1

| ion formed | atom | proton affinity (kJ/mol) |
| --- | --- | --- |
| c1ccc(Cc2cccc([NH2+]CC3CC3)c2)cc1 | N | 951 |

### BrCOc1cccc(-c2ccccc2)c1

| ion formed | atom | proton affinity (kJ/mol) |
| --- | --- | --- |
| BrC[OH+]c1cccc(-c2ccccc2)c1 | O | 761 |

### BrCOc1cccc(Br)c1

| ion formed | atom | proton affinity (kJ/mol) |
| --- | --- | --- |
| BrC[OH+]c1cccc(Br)c1 | O | 738 |

### Brc1cccc(OCC2CC2)c1

| ion formed | atom | proton affinity (kJ/mol) |
| --- | --- | --- |
| Brc1cccc([OH+]CC2CC2)c1 | O | 803 |